**Bond dissociation enthalpy by substituent (calculated, gas phase, 298.15 K, ±2 kJ/mol)**

substituent: molecule, product, bond dissociation enthalpy (kJ/mol)
chloromethyl: O=C(O)C(NCCl)c1ccco1, O=C(O)C([N]CCl)c1ccco1 + [H], 430.6
H: NC(C(=O)O)c1ccco1, [NH]C(C(=O)O)c1ccco1 + [H], 426.6
4-pyridyl: O=C(O)C(Nc1ccncc1)c1ccco1, O=C(O)C([N]c1ccncc1)c1ccco1 + [H], 393.1
carboxy: O=C(O)NC(C(=O)O)c1ccco1, O=C(O)[N]C(C(=O)O)c1ccco1 + [H], 465.0
cyano: N#CNC(C(=O)O)c1ccco1, N#C[N]C(C(=O)O)c1ccco1 + [H], 402.5
cyclopropyl: O=C(O)C(NC1CC1)c1ccco1, O=C(O)C([N]C1CC1)c1ccco1 + [H], 386.9
methoxymethyl: COCNC(C(=O)O)c1ccco1, COC[N]C(C(=O)O)c1ccco1 + [H], 418.0

aminomethyl: CC(=O)NCNS(=O)(=O)c1cccc(CN)c1, CC(=O)NCNS(=O)(=O)c1c[c]cc(CN)c1 + [H], 472.3
formyl: CC(=O)NCNS(=O)(=O)c1cccc(C=O)c1, CC(=O)NCNS(=O)(=O)c1c[c]cc(C=O)c1 + [H], 473.8
cyano: CC(=O)NCNS(=O)(=O)c1cccc(C#N)c1, CC(=O)NCNS(=O)(=O)c1c[c]cc(C#N)c1 + [H], 475.9
ethyl: CCc1cccc(S(=O)(=O)NCNC(C)=O)c1, CCc1c[c]cc(S(=O)(=O)NCNC(C)=O)c1 + [H], 472.0
carbamoyl: CC(=O)NCNS(=O)(=O)c1cccc(C(N)=O)c1, CC(=O)NCNS(=O)(=O)c1c[c]cc(C(N)=O)c1 + [H], 473.9
isopropyl: CC(=O)NCNS(=O)(=O)c1cccc(C(C)C)c1, CC(=O)NCNS(=O)(=O)c1c[c]cc(C(C)C)c1 + [H], 471.8
ethynyl: C#Cc1cccc(S(=O)(=O)NCNC(C)=O)c1, C#Cc1c[c]cc(S(=O)(=O)NCNC(C)=O)c1 + [H], 474.5
hydroxymethyl: CC(=O)NCNS(=O)(=O)c1cccc(CO)c1, CC(=O)NCNS(=O)(=O)c1c[c]cc(CO)c1 + [H], 473.2
chloro: CC(=O)NCNS(=O)(=O)c1cccc(Cl)c1, CC(=O)NCNS(=O)(=O)c1c[c]cc(Cl)c1 + [H], 475.0
nitro: CC(=O)NCNS(=O)(=O)c1cccc([N+](=O)[O-])c1, CC(=O)NCNS(=O)(=O)c1c[c]cc([N+](=O)[O-])c1 + [H], 476.3
methoxy: COc1cccc(S(=O)(=O)NCNC(C)=O)c1, COc1c[c]cc(S(=O)(=O)NCNC(C)=O)c1 + [H], 473.5
methylthio: CSc1cccc(S(=O)(=O)NCNC(C)=O)c1, CSc1c[c]cc(S(=O)(=O)NCNC(C)=O)c1 + [H], 472.6

carbamoyl: NC(=O)C(CCCl)Cc1ccccc1, NC(=O)C([CH]c1ccccc1)CCCl + [H], 373.6
acetamido: CC(=O)NC(CCCl)Cc1ccccc1, CC(=O)NC([CH]c1ccccc1)CCCl + [H], 379.1
acetoxy: CC(=O)OC(CCCl)Cc1ccccc1, CC(=O)OC([CH]c1ccccc1)CCCl + [H], 378.5
hydroxymethyl: OCC(CCCl)Cc1ccccc1, OCC([CH]c1ccccc1)CCCl + [H], 374.4
cyclopropyl: ClCCC(Cc1ccccc1)C1CC1, ClCCC([CH]c1ccccc1)C1CC1 + [H], 368.1
methoxy: COC(CCCl)Cc1ccccc1, COC([CH]c1ccccc1)CCCl + [H], 368.5